Binding of pairs of molecules, calculated (isolated molecules, best geometry found, against the relaxed molecules far apart, ±0.004 eV)

pair: energy gained on contact (eV); closest contact
C=CC(=C)N with CS: 0.187; N···H 2.34 Å
C[C@@H]1CCCO1 with CNC: 0.191; O···H 2.11 Å
C#CC1=CC1 with CC(C)=O: 0.194; H···O 2.42 Å
BCCOC with Cl: 0.322; O···H 1.74 Å